Electron affinities of radicals (computed, isolated molecules, 298.15 K, machine-learned potential, ±0.5 kcal/mol)

radical,anion,electron affinity (kcal/mol)
[C]#CN1CCC(C2CC2)CC1,[C-]#CN1CCC(C2CC2)CC1,44.7
CCC1CCCC[C]1C(=O)O,CCC1CCCC[C-]1C(=O)O,37.3
CCC1CCCCC1C([O])=O,CCC1CCCCC1C(=O)[O-],78.6
O=[N+]([O-])CC#CC[S],O=[N+]([O-])CC#CC[S-],60.0